# Proton affinities of O=C(O)N1CCOC(Cc2ccccc2)C1, computed (gas phase, 298.15 K, ±0.6 kcal/mol)

| ion formed | atom | proton affinity (kcal/mol) |
| --- | --- | --- |
| OC(=[OH+])N1CCOC(Cc2ccccc2)C1 | O | 211.8 |
| O=C(O)N1CC[OH+]C(Cc2ccccc2)C1 | O | 200.7 |
| O=C([OH2+])N1CCOC(Cc2ccccc2)C1 | O | 187.0 |